Calculated enthalpies of isomers (gas phase, 298.15 K)

C9H12N2OS (±0.2 kcal/mol):

| isomer | relative enthalpy (kcal/mol) |
| --- | --- |
| C[S@@](=O)C/N=C/c1ccc(N)cc1 | 0.0 |
| C[S@@](=O)C/N=C\c1ccc(N)cc1 | 5.2 |

C7H14NOP (±0.5 kcal/mol):

| isomer | relative enthalpy (kcal/mol) |
| --- | --- |
| CP(C)[C@@H](C=O)/C=C/CN | 17.0 |
| C=C(C)C[C@@H](N=O)P(C)C | 57.1 |
| C#CCC[C@@](N)(O)P(C)C | 34.7 |
| C=CCC(=O)NCP(C)C | 0.0 |
| CC(=O)C[C@@H]1N[C@H]1P(C)C | 18.6 |
| CP(C)C[C@@H](N=O)C1CC1 | 66.9 |
| CN(/C=C/P(C)C)CC=O | 22.7 |

C5H10S3 (±0.4 kcal/mol):

| isomer | relative enthalpy (kcal/mol) |
| --- | --- |
| CSC1SCCCS1 | 0.6 |
| CS[C@@H]1CCSCS1 | 0.0 |
| C=C(C)CSSCS | 6.8 |
| SCSSCC1CC1 | 17.1 |
| C=CCSSCSC | 11.3 |

C13H15F2NO3S (±0.3 kcal/mol):

| isomer | relative enthalpy (kcal/mol) |
| --- | --- |
| CCN1CCS[C@@]1(O)C#Cc1coc([C@H](F)OC)c1F | 0.0 |
| CCN1CCS[C@@]1(O)C#Cc1coc([C@@H](F)OC)c1F | 1.2 |

C14H10N2O (±0.7 kcal/mol):

| isomer | relative enthalpy (kcal/mol) |
| --- | --- |
| c1ccc(-c2cc(-c3ccncc3)on2)cc1 | 16.7 |
| c1cc(-c2ccc(-c3ccncc3)o2)ccn1 | 0.0 |
| c1coc(-c2cccnc2-c2ccncc2)c1 | 5.0 |

C9H16N2O2 (±0.2 kcal/mol):

| isomer | relative enthalpy (kcal/mol) |
| --- | --- |
| O=C(O)N1CN[C@@H]2CCCC[C@H]2C1 | 0.1 |
| O=C(O)N1CN[C@@H]2CCCC[C@@H]2C1 | 0.0 |

C5H10N2O (±0.18 kcal/mol):

| isomer | relative enthalpy (kcal/mol) |
| --- | --- |
| CC(=O)N/C=C/CN | 2.5 |
| CC(=O)N/C=C\CN | 0.0 |

C7H15NO3 (±0.5 kcal/mol):

| isomer | relative enthalpy (kcal/mol) |
| --- | --- |
| COCC/N=C(\COC)OC | 24.6 |
| CO/C(CCO)=N/CCCO | 0.0 |
| CC(C)CCCCO[N+](=O)[O-] | 65.9 |
| CC(C)(C)CCCO[N+](=O)[O-] | 63.9 |